A distorted molecule, computed positions (nm) and forces (kJ/mol/nm, ±9). Atoms in the order of the SMILES, hydrogens last

COCCC[C@@H](Cl)P(C)C:

Energy above the relaxed shape: 24.9 kJ/mol

26
positions, forces
C -0.2391 0.1235 0.2592 -1550 -566 -625
O -0.1314 0.1512 0.1798 1780 300 -492
C -0.1637 0.1738 0.0448 -1133 887 -53
C -0.0403 0.2072 -0.0379 -212 791 1845
C 0.0689 0.1057 -0.0178 530 -1027 1
C 0.0315 -0.0409 -0.0432 -974 438 236
Cl -0.0417 -0.0533 -0.2095 69 -159 147
P 0.1671 -0.1583 -0.0072 252 212 -450
C 0.0894 -0.3161 -0.0550 -1025 -350 716
C 0.2730 -0.1311 -0.1556 863 -208 479
H -0.3108 0.2052 0.2592 -166 260 144
H -0.2923 0.0346 0.2233 -125 -49 -117
H -0.2091 0.1002 0.3580 570 81 932
H -0.2106 0.0849 0.0031 -238 -256 -62
H -0.2416 0.2568 0.0407 830 -730 -165
H -0.0718 0.2177 -0.1397 28 19 -571
H -0.0011 0.3043 -0.0003 -221 -442 -447
H 0.1064 0.1052 0.0852 -114 327 -137
H 0.1513 0.1292 -0.0835 390 185 -152
H -0.0498 -0.0676 0.0263 159 13 -327
H 0.0051 -0.3406 0.0163 964 194 -633
H 0.0478 -0.3162 -0.1552 -23 167 -195
H 0.1645 -0.3942 -0.0498 36 -134 150
H 0.2194 -0.1373 -0.2500 -57 -216 29
H 0.3532 -0.2090 -0.1481 -549 664 -324
H 0.3207 -0.0319 -0.1503 -81 -403 71

Bond to hydrogen, length, relaxed length, force on H away from its neighbour:
C1–H11 0.1087 0.1094 305
C1–H12 0.1096 0.1095 139
C1–H13 0.1059 0.1086 1014
C3–H14 0.1088 0.1097 335
C3–H15 0.1139 0.1096 -1094
C4–H16 0.1071 0.1089 536
C4–H17 0.1113 0.1091 -615
C5–H18 0.1096 0.1091 -169
C5–H19 0.1080 0.1091 430
C6–H20 0.1102 0.1091 -327
C9–H21 0.1131 0.1090 -1160
C9–H22 0.1085 0.1089 189
C9–H23 0.1085 0.1089 129
C10–H24 0.1087 0.1088 15
C10–H25 0.1121 0.1090 -876
C10–H26 0.1102 0.1089 -394